## Calculated reaction enthalpies from bond strengths (isolated molecules, 298.15 K, bond dissociation enthalpies in kJ/mol, machine-learned potential, ±2 kJ/mol)

CC(N)C(=O)OCCl + chlorine (ClCl) → NCl + CC(Cl)C(=O)OCCl; broken N-C in CC(N)C(=O)OCCl 340, Cl-Cl in chlorine (ClCl) 242; formed N-Cl in NCl 256, C-Cl in CC(Cl)C(=O)OCCl 316; ΔH 582 - 572 = 10 kJ/mol